## Bonds broken and formed (computed, isolated molecules, 298.15 K, bond dissociation enthalpies in kJ/mol, machine-learned potential, ±2 kJ/mol)

O=C(CO)c1cccc(Cl)c1 + S → O=C(CS)c1cccc(Cl)c1 + O
Broken: C-O in O=C(CO)c1cccc(Cl)c1 377, S-H in S 380
Formed: C-S in O=C(CS)c1cccc(Cl)c1 284, O-H in O 496
ΔH = 757 - 780 = -23 kJ/mol